**Conformers of N#Cc1ccc([C@H](O)/C=C\C(=O)CF)cc1 (computed, isolated molecules, atoms numbered as in the SMILES, hydrogens last, from a machine-learned potential, ±0.1 kcal/mol)**

conformer	shape	energy above the lowest (kcal/mol)
1	C5-C6-C7-O8 -174°; C6-C7-O8-H20 166°; C6-C7-C9-C10 -165°; C9-C10-C11-O12 -19°; C10-C11-C13-F14 -2°; hydrogen bond O8-H···O12 1.98 Å	0.00
2	C5-C6-C7-O8 -143°; C6-C7-O8-H20 63°; C6-C7-C9-C10 -97°; C9-C10-C11-O12 15°; C10-C11-C13-F14 1°	0.65
3	C5-C6-C7-O8 -144°; C6-C7-O8-H20 62°; C6-C7-C9-C10 -96°; C9-C10-C11-O12 13°; C10-C11-C13-F14 2°	0.65
4	C5-C6-C7-O8 -159°; C6-C7-O8-H20 174°; C6-C7-C9-C10 -106°; C9-C10-C11-O12 17°; C10-C11-C13-F14 6°	0.96
5	C5-C6-C7-O8 -9°; C6-C7-O8-H20 -66°; C6-C7-C9-C10 69°; C9-C10-C11-O12 18°; C10-C11-C13-F14 2°; hydrogen bond O8-H···O12 1.84 Å	1.35